A distorted molecule, calculated positions (Å), displacements from the relaxed shape (Å), forces (meV/Å, ±9) and work on the way back, half of force times distance (meV). Atoms in the order of the SMILES, hydrogens last

C=C([SiH3])/C=C/CCO

atom x y z dx dy dz Fx Fy Fz work
C1 -1.886 -2.308 -0.441 0.000 0.000 0.000 90 157 -164 0
C2 -0.907 -1.587 0.135 0.000 0.000 0.000 -243 -880 1474 0
Si3 -0.456 -1.921 1.915 0.000 0.000 0.000 -83 -172 145 0
C4 -0.184 -0.568 -0.537 0.032 -0.013 0.103 -2679 -240 -5581 329
C5 0.773 0.222 -0.176 0.000 0.000 0.000 2095 1284 1834 0
C6 1.438 1.301 -0.968 0.000 0.000 0.000 -122 -99 -103 0
C7 1.010 2.681 -0.479 0.000 0.000 0.000 0 -3 44 0
O8 -0.373 2.908 -0.675 0.000 0.000 0.000 -23 -41 15 0
H9 -2.421 -3.079 0.097 0.000 0.000 0.000 42 33 17 0
H10 -2.174 -2.140 -1.474 0.000 0.000 0.000 15 24 -15 0
H11 -1.316 -3.011 2.411 0.000 0.000 0.000 2 -9 37 0
H12 0.963 -2.317 2.033 0.000 0.000 0.000 -4 8 -4 0
H13 -0.659 -0.715 2.744 0.000 0.000 0.000 2 10 0 0
H14 -0.535 -0.429 -1.673 0.000 0.000 0.000 668 -284 2220 0
H15 1.101 0.109 0.855 0.000 0.000 0.000 285 226 119 0
H16 2.524 1.220 -0.878 0.000 0.000 0.000 -32 -27 22 0
H17 1.178 1.204 -2.023 0.000 0.000 0.000 -17 -6 -13 0
H18 1.524 3.455 -1.045 0.000 0.000 0.000 6 -11 -1 0
H19 1.277 2.801 0.577 0.000 0.000 0.000 -6 -6 -28 0
H20 -0.844 2.160 -0.295 0.000 0.000 0.000 6 37 -12 0

Sum of the work: 329 meV. Energy above the relaxed shape: 349 meV